# Electron affinities of radicals (calculated, isolated molecules, 298.15 K, from a machine-learned potential, ±0.5 kcal/mol)

radical: anion | electron affinity (kcal/mol)
- C1CC2NC2CC[N]1: C1CC2NC2CC[N-]1 | 21.4
- C1CC2[N]C2CCN1: C1CC2[N-]C2CCN1 | 23.9